Bond strengths (calculated, gas phase, 298.15 K, machine-learned potential, ±0.02 eV)

**CC(=O)SCN(C)C**

bond: radicals formed | bond dissociation enthalpy (eV)
C-S: CC(=O)[S] + [CH2]N(C)C | 3.104
C-S: C[C]=O + CN(C)C[S] | 3.279
C-N: [CH2]SC(C)=O + C[N]C | 3.296
C-N: C[N]CSC(C)=O + [CH3] | 3.533
C-C: [CH3] + CN(C)CS[C]=O | 3.596
C-H: CC(=O)S[CH]N(C)C + [H] | 4.002
C-H: [CH2]N(C)CSC(C)=O + [H] | 4.026
C-H: [CH2]C(=O)SCN(C)C + [H] | 4.203

**CC=CC(C)=O**

C-C: CC=C[C]=O + [CH3] | 3.635
C-H: [CH2]C=CC(C)=O + [H] | 3.689
C-H: [CH2]C(=O)C=CC + [H] | 4.173
C-C: [CH]=CC + C[C]=O | 4.196
C-C: [CH3] + [CH]=CC(C)=O | 4.427
C-H: C[C]=CC(C)=O + [H] | 4.659
C-H: CC=[C]C(C)=O + [H] | 4.785

**C=C(COC=CCl)c1ccco1**

C-O: [CH2]C(=C)c1ccco1 + [O]C=CCl | 2.083
C-H: C=C([CH]OC=CCl)c1ccco1 + [H] | 3.690
C-C: C=[C]c1ccco1 + [CH2]OC=CCl | 4.050
C-Cl: [CH]=COCC(=C)c1ccco1 + [Cl] | 4.136
C-O: C=C(C[O])c1ccco1 + [CH]=CCl | 4.327
C-H: C=C(CO[C]=CCl)c1ccco1 + [H] | 4.699
C-H: C=C(COC=[C]Cl)c1ccco1 + [H] | 4.797
C-H: [CH]=C(COC=CCl)c1ccco1 + [H] | 4.932
C-H: C=C(COC=CCl)c1cc[c]o1 + [H] | 5.191
C-H: C=C(COC=CCl)c1c[c]co1 + [H] | 5.206
C-H: C=C(COC=CCl)c1[c]cco1 + [H] | 5.231
C-C: C=[C]COC=CCl + [c]1ccco1 | 5.440

**CSC1CCN(Cl)C(=O)C1**

Cl-N: CSC1CC[N]C(=O)C1 + [Cl] | 2.741
C-S: C[S] + O=C1C[CH]CCN1Cl | 3.125
C-S: [CH3] + O=C1CC([S])CCN1Cl | 3.234
C-H: CS[C]1CCN(Cl)C(=O)C1 + [H] | 3.998
C-H: CSC1C[CH]N(Cl)C(=O)C1 + [H] | 4.042
C-H: CSC1[CH]C(=O)N(Cl)CC1 + [H] | 4.053
C-H: [CH2]SC1CCN(Cl)C(=O)C1 + [H] | 4.070
C-H: CSC1[CH]CN(Cl)C(=O)C1 + [H] | 4.300

**NCCC(=O)C=CCc1ccccc1**

C-C: [CH2]N + [CH2]C(=O)C=CCc1ccccc1 | 3.375
C-H: NCCC(=O)C=C[CH]c1ccccc1 + [H] | 3.448
C-C: [CH2]CN + O=[C]C=CCc1ccccc1 | 3.692
C-C: [CH2]C=CC(=O)CCN + [c]1ccccc1 | 3.745
C-N: [NH2] + [CH2]CC(=O)C=CCc1ccccc1 | 3.760
C-C: [CH]=CC(=O)CCN + [CH2]c1ccccc1 | 3.886
C-H: N[CH]CC(=O)C=CCc1ccccc1 + [H] | 4.009
C-H: NC[CH]C(=O)C=CCc1ccccc1 + [H] | 4.069
C-C: NCC[C]=O + [CH]=CCc1ccccc1 | 4.246
N-H: [NH]CCC(=O)C=CCc1ccccc1 + [H] | 4.391
C-H: NCCC(=O)C=[C]Cc1ccccc1 + [H] | 4.702
C-H: NCCC(=O)[C]=CCc1ccccc1 + [H] | 4.749
C-H: NCCC(=O)C=CCc1c[c]ccc1 + [H] | 4.884
C-H: NCCC(=O)C=CCc1[c]cccc1 + [H] | 4.891
C-H: NCCC(=O)C=CCc1cc[c]cc1 + [H] | 4.897

**C=Cc1c[nH]c(CN)n1**

C-N: [CH2]c1nc(C=C)c[nH]1 + [NH2] | 3.257
C-H: C=Cc1c[nH]c([CH]N)n1 + [H] | 3.666
N-H: C=CC1=C[N]C(CN)=N1 + [H] | 3.916
N-H: C=Cc1c[nH]c(C[NH])n1 + [H] | 4.328
C-C: C=Cc1c[nH][c]n1 + [CH2]N | 4.487
C-H: C=[C]c1c[nH]c(CN)n1 + [H] | 4.631
C-H: [CH]=Cc1c[nH]c(CN)n1 + [H] | 4.869
C-H: C=Cc1[c][nH]c(CN)n1 + [H] | 5.208
C-C: [CH]=C + NCc1n[c]c[nH]1 | 5.326